## Electron affinities of radicals, computed (gas phase, 298.15 K, from a machine-learned potential, ±0.5 kcal/mol)

{"radical": "C=CC([CH]C(=O)O)SC=CCF", "anion": "C=CC([CH-]C(=O)O)SC=CCF", "electron_affinity_kcal_per_mol": 54.7}
{"radical": "C=CC(CC([O])=O)SC=CCF", "anion": "C=CC(CC(=O)[O-])SC=CCF", "electron_affinity_kcal_per_mol": 87.6}
{"radical": "C=CC([CH]C(=O)O)SC=CO", "anion": "C=CC([CH-]C(=O)O)SC=CO", "electron_affinity_kcal_per_mol": 58.3}
{"radical": "C=CC(CC([O])=O)SC=CO", "anion": "C=CC(CC(=O)[O-])SC=CO", "electron_affinity_kcal_per_mol": 95.6}
{"radical": "C=CC(CC(=O)O)SC=C[O]", "anion": "C=CC(CC(=O)O)SC=C[O-]", "electron_affinity_kcal_per_mol": 58.9}